# Calculated effects of one substituent (gas phase, 298.15 K, ±0.5 kcal/mol)

## Bond dissociation enthalpy

| substituent | molecule | product | bond dissociation enthalpy (kcal/mol) |
| --- | --- | --- | --- |
| cyclobutyl | c1cc(CC2CCC2)cc(C2CCC2)c1 | [CH](c1cccc(C2CCC2)c1)C1CCC1 + [H] | 87.3 |
| H | c1ccc(CC2CCC2)cc1 | [CH](c1ccccc1)C1CCC1 + [H] | 87.8 |
| hydroxymethyl | OCc1cccc(CC2CCC2)c1 | OCc1cccc([CH]C2CCC2)c1 + [H] | 87.9 |
| chloromethyl | ClCc1cccc(CC2CCC2)c1 | ClCc1cccc([CH]C2CCC2)c1 + [H] | 88.0 |
| carboxy | O=C(O)c1cccc(CC2CCC2)c1 | O=C(O)c1cccc([CH]C2CCC2)c1 + [H] | 88.1 |
| vinyl | C=Cc1cccc(CC2CCC2)c1 | C=Cc1cccc([CH]C2CCC2)c1 + [H] | 88.1 |
| dimethylphosphino | CP(C)c1cccc(CC2CCC2)c1 | CP(C)c1cccc([CH]C2CCC2)c1 + [H] | 88.2 |

## Hydrogenation of the C#C bond to C=C with [H][H]

| substituent | molecule | product | reaction enthalpy (kcal/mol) |
| --- | --- | --- | --- |
| fluoro | FCC#CCc1ccccc1 | FCC=CCc1ccccc1 | -42.8 |
| hydroxy | OCC#CCc1ccccc1 | OCC=CCc1ccccc1 | -41.9 |
| benzyl | C(#CCc1ccccc1)CCc1ccccc1 | C(=CCc1ccccc1)CCc1ccccc1 | -41.2 |
| formyl | O=CCC#CCc1ccccc1 | O=CCC=CCc1ccccc1 | -41.0 |
| amino | NCC#CCc1ccccc1 | NCC=CCc1ccccc1 | -40.7 |
| dimethylamino | CN(C)CC#CCc1ccccc1 | CN(C)CC=CCc1ccccc1 | -40.7 |
| phenyl | C(#CCc1ccccc1)Cc1ccccc1 | C(=CCc1ccccc1)Cc1ccccc1 | -40.1 |
| H | CC#CCc1ccccc1 | CC=CCc1ccccc1 | -39.7 |
| ethyl | CCCC#CCc1ccccc1 | CCCC=CCc1ccccc1 | -39.7 |
| cyclopropyl | C(#CCC1CC1)Cc1ccccc1 | C(=CCC1CC1)Cc1ccccc1 | -39.6 |
| vinyl | C=CCC#CCc1ccccc1 | C=CCC=CCc1ccccc1 | -39.3 |
| carbamoyl | NC(=O)CC#CCc1ccccc1 | NC(=O)CC=CCc1ccccc1 | -39.2 |

## Proton affinity

| substituent | molecule | product | proton affinity (kcal/mol) |
| --- | --- | --- | --- |
| 4-nitrophenyl | O=[N+]([O-])c1ccc(C(CO)OP(=O)(O)O)cc1 | O=[N+]([O-])c1ccc(C(CO)[OH+]P(=O)(O)O)cc1 | 180.2 |
| cyanomethyl | N#CCC(CO)OP(=O)(O)O | N#CCC(CO)[OH+]P(=O)(O)O | 180.5 |
| ethynyl | C#CC(CO)OP(=O)(O)O | C#CC(CO)[OH+]P(=O)(O)O | 180.5 |
| H | O=P(O)(O)OCCO | O=P(O)(O)[OH+]CCO | 180.9 |
| carboxy | O=C(O)C(CO)OP(=O)(O)O | O=C(O)C(CO)[OH+]P(=O)(O)O | 181.9 |
| fluoromethyl | O=P(O)(O)OC(CO)CF | O=P(O)(O)[OH+]C(CO)CF | 183.2 |
| mercapto | O=P(O)(O)OC(S)CO | O=P(O)(O)[OH+]C(S)CO | 183.3 |
| ethyl | CCC(CO)OP(=O)(O)O | CCC(CO)[OH+]P(=O)(O)O | 184.4 |
| 4-fluorophenyl | O=P(O)(O)OC(CO)c1ccc(F)cc1 | O=P(O)(O)[OH+]C(CO)c1ccc(F)cc1 | 186.1 |
| propargyl | C#CCC(CO)OP(=O)(O)O | C#CCC(CO)[OH+]P(=O)(O)O | 186.3 |
| vinyl | C=CC(CO)OP(=O)(O)O | C=CC(CO)[OH+]P(=O)(O)O | 186.9 |
| trimethylsilyl | C[Si](C)(C)C(CO)OP(=O)(O)O | C[Si](C)(C)C(CO)[OH+]P(=O)(O)O | 188.6 |